# Bonds broken and formed, computed (gas phase, 298.15 K, bond dissociation enthalpies in kcal/mol, ±0.5 kcal/mol)

COCSCC(N)=O + hydrogen ([H][H]) -> ammonia (N) + COCSCC=O; broken N-C in COCSCC(N)=O 99.7, H-H in hydrogen ([H][H]) 104.1; formed N-H in ammonia (N) 107.2, C-H in COCSCC=O 89.7; ΔH 203.8 - 196.9 = 6.9 kcal/mol

CCCCC(C)N + methane (C) -> pentane (CCCCC) + ethylamine (CCN); broken C-C in CCCCC(C)N 81.9, C-H in methane (C) 104.7; formed C-C in pentane (CCCCC) 89.3, C-H in ethylamine (CCN) 91.7; ΔH 186.6 - 181.0 = 5.6 kcal/mol